## Cube of single atoms of Si, Si19, computed

Start (Å):
Si -0.16 -0.00 -0.11
Si 2.09 0.10 0.01
Si 4.14 -0.07 -0.02
Si 4.32 1.95 -0.06
Si 4.42 3.87 0.03
Si 2.84 4.41 0.04
Si 0.78 4.46 0.06
Si -0.08 3.06 0.08
Si 0.01 -0.10 3.22
Si 2.95 0.06 4.35
Si 4.34 0.72 4.36
Si 4.33 2.85 4.39
Si 3.98 4.33 4.33
Si 1.87 4.31 4.42
Si 0.06 4.16 4.51
Si -0.08 2.14 4.36
Si 4.34 0.01 2.27
Si 4.31 4.39 2.27
Si 0.05 4.47 2.13

Relaxed: Si19
Energy released: 4333 kJ/mol, ±2%

Relaxed positions (Å):
Si (0.41, -0.05, 0.06); Si (2.41, 1.34, 0.38); Si (4.47, 0.02, 0.17); Si (4.98, 2.20, 0.72); Si (4.64, 4.41, 0.06); Si (2.36, 3.74, 0.68); Si (0.11, 4.35, -0.05); Si (-0.21, 2.12, 0.55); Si (1.08, 0.49, 2.24); Si (1.05, 0.07, 4.54); Si (3.59, 0.12, 4.62); Si (3.58, 2.39, 4.06); Si (4.27, 4.60, 4.44); Si (2.29, 4.20, 3.04); Si (0.22, 4.53, 4.32); Si (1.01, 2.35, 4.01); Si (3.65, 0.52, 2.32); Si (4.91, 3.92, 2.33); Si (-0.28, 3.81, 2.19)

---

## Snake of single atoms of Be, Be12

Start (Å):
Be 0.07 0.07 -0.04
Be 0.82 1.33 -0.09
Be 2.04 2.07 -0.01
Be 3.20 1.11 -0.05
Be 3.88 -0.32 -0.03
Be 4.81 -1.47 -0.06
Be 6.10 -2.03 -0.12
Be 7.18 -0.96 0.03
Be 7.99 0.33 -0.01
Be 8.87 1.67 0.03
Be 10.23 1.90 0.04
Be 11.07 0.71 0.07

Relaxed: Be12
Energy released: 815 kcal/mol, ±2%

Relaxed positions (Å):
Be 3.58 0.70 -2.09
Be 2.90 -0.59 -0.77
Be 3.66 1.23 -0.03
Be 4.72 -0.88 -1.55
Be 5.45 1.16 -1.03
Be 4.60 -0.49 0.62
Be 6.41 -0.56 -0.35
Be 5.46 1.34 1.02
Be 6.38 -0.37 1.68
Be 7.49 1.43 1.78
Be 7.35 1.49 -0.21
Be 8.25 -0.05 0.70

---

## Spider of single atoms of C and H, C19H20

Start (Å):
H (1.15, 0.01, 0.05); C (0.54, 0.79, -0.17); H (-0.23, 1.02, -0.03); C (-0.78, 0.43, 0.01); H (-0.91, -0.33, -0.05); C (-0.25, -0.98, -0.09); H (0.54, -0.87, -0.10); C (1.75, 0.77, 0.52); H (2.63, 1.10, 0.88); C (3.21, 1.37, 0.02); H (3.83, 1.64, -0.67); C (0.75, 1.97, 0.53); H (1.04, 2.52, 0.75); C (1.37, 3.25, -0.03); H (1.55, 3.77, -0.69); C (-0.75, 1.77, 0.49); H (-1.11, 2.52, 0.75); C (-1.38, 3.17, 0.03); H (-1.65, 3.80, -0.78); C (-1.76, 0.79, 0.38); H (-2.57, 1.09, 0.80); C (-3.28, 1.31, 0.11); H (-3.81, 1.52, -0.70); C (-1.85, -0.81, 0.33); H (-2.62, -1.17, 0.86); C (-3.27, -1.31, 0.01); H (-3.75, -1.59, -0.82); C (-0.79, -1.92, 0.48); H (-1.13, -2.62, 0.88); C (-1.30, -3.15, 0.04); H (-1.55, -3.92, -0.65); C (0.84, -1.92, 0.40); H (1.16, -2.59, 0.85); C (1.47, -3.23, -0.04); H (1.53, -3.84, -0.66); C (1.81, -0.76, 0.47); H (2.65, -1.10, 0.82); C (3.28, -1.32, 0.09); H (3.81, -1.64, -0.64)

Relaxed: C19H20
Energy released: 142.7 eV, ±2%

Relaxed positions (Å):
H (2.05, -0.19, -1.25); C (0.67, 1.10, -0.29); H (-0.80, 3.60, -1.65); C (-0.58, 1.09, 0.36); H (-0.89, 0.33, 1.05); C (-0.41, -2.19, -0.64); H (-0.31, -1.42, -1.39); C (1.72, 0.04, -0.23); H (2.84, 1.28, 1.25); C (2.92, 0.33, 0.74); H (3.89, 0.25, 0.26); C (0.87, 2.37, -0.97); H (2.00, 3.70, -2.17); C (1.95, 2.73, -1.69); H (2.80, 2.07, -1.81); C (-0.39, 3.17, -0.74); H (0.22, 3.99, 1.21); C (-0.58, 4.13, 0.49); H (-0.70, 5.19, 0.25); C (-1.29, 2.24, 0.04); H (-2.01, 3.13, 1.95); C (-1.86, 3.35, 0.90); H (-2.76, 3.80, 0.48); C (-2.52, -3.06, 0.14); H (-3.63, -3.38, 1.87); C (-3.52, -2.84, 0.94); H (-4.28, -2.10, 0.70); C (-1.53, -3.14, -0.79); H (-2.46, -4.64, -2.03); C (-1.59, -4.03, -1.86); H (-0.77, -4.09, -2.56); C (0.47, -2.21, 0.46); H (1.07, -3.23, 2.28); C (0.42, -3.25, 1.41); H (-0.24, -4.09, 1.29); C (1.42, -1.18, 0.60); H (2.19, -0.69, 2.60); C (2.52, -0.92, 1.58); H (3.29, -1.70, 1.65)

---

## Spider of single atoms of O, O39

Start (Å):
O 1.53 0.01 -0.02
O 0.99 1.07 0.04
O -0.31 1.29 0.04
O -1.26 0.60 0.02
O -1.25 -0.62 0.03
O -0.33 -1.30 -0.04
O 0.89 -1.15 0.06
O 2.55 1.01 0.66
O 3.70 1.49 1.16
O 4.51 2.07 0.15
O 5.39 2.30 -1.02
O 1.05 2.60 0.72
O 1.41 3.69 1.19
O 1.94 4.62 0.15
O 2.27 5.49 -1.05
O -1.13 2.69 0.61
O -1.64 3.69 1.06
O -1.98 4.50 0.18
O -2.37 5.41 -1.01
O -2.59 1.10 0.62
O -3.83 1.52 1.19
O -4.68 1.89 0.04
O -5.47 2.39 -0.94
O -2.56 -1.09 0.62
O -3.82 -1.54 1.16
O -4.56 -1.91 0.18
O -5.43 -2.34 -0.99
O -1.02 -2.60 0.68
O -1.52 -3.83 1.13
O -1.88 -4.65 0.09
O -2.12 -5.60 -0.95
O 1.23 -2.65 0.66
O 1.59 -3.61 1.10
O 1.96 -4.72 0.15
O 2.32 -5.43 -1.03
O 2.66 -1.04 0.70
O 3.87 -1.46 1.23
O 4.56 -1.88 0.11
O 5.42 -2.31 -0.99

Relaxed: 3 O3, 14 O2 and 2 O
Energy released: 7404 kJ/mol, ±2%

Relaxed positions (Å):
O 2.17 -0.44 -2.45
O 0.65 1.13 -0.23
O 0.40 2.17 -0.80
O -2.46 0.94 -1.55
O -2.37 0.00 -0.79
O 0.17 -1.22 -2.13
O 1.43 -1.37 -2.00
O 3.75 1.26 -0.21
O 4.58 1.38 0.66
O 6.06 3.08 -1.66
O 5.64 3.52 -2.70
O 2.25 2.99 2.05
O 1.58 3.75 2.71
O 3.61 4.64 -0.29
O 2.82 4.20 -1.09
O -0.85 1.95 2.29
O -1.44 2.63 3.18
O -1.59 3.87 2.95
O -2.00 3.68 0.03
O -3.97 1.49 1.58
O -3.94 0.45 2.20
O -5.63 0.09 -0.83
O -5.63 0.72 -1.86
O -3.94 -2.37 1.01
O -4.87 -2.58 1.85
O -5.96 -1.97 1.65
O -5.74 -3.00 -1.21
O -1.07 -1.13 1.61
O -1.11 -1.76 2.64
O -1.68 -3.33 -0.68
O -1.03 -4.10 -1.33
O 1.28 -2.92 0.62
O 1.54 -3.51 1.64
O 2.21 -5.21 -1.48
O 2.05 -4.38 -2.34
O 1.87 -0.17 2.20
O 2.86 -0.45 2.83
O 4.26 -1.85 0.31
O 4.21 -2.49 -0.71

---

## Spiral of single atoms of F, F28

Start (Å):
F (-1.19, -0.10, 0.06); F (-1.01, -1.30, 0.05); F (0.11, -1.78, 0.09); F (1.42, -1.59, -0.01); F (2.15, -0.72, 0.02); F (2.49, 0.41, 0.07); F (2.06, 1.77, -0.01); F (1.30, 2.66, -0.06); F (-0.03, 2.97, 0.06); F (-1.19, 2.92, -0.09); F (-2.28, 2.37, -0.02); F (-3.10, 1.45, 0.03); F (-3.56, 0.12, -0.04); F (-3.74, -1.03, 0.08); F (-3.22, -2.15, 0.01); F (-2.42, -3.24, -0.04); F (-1.47, -3.86, 0.00); F (-0.09, -4.24, 0.01); F (0.99, -4.18, -0.06); F (2.14, -3.79, -0.09); F (3.19, -3.13, -0.08); F (4.06, -2.09, -0.07); F (4.56, -0.97, 0.02); F (4.81, 0.27, 0.02); F (4.71, 1.41, 0.06); F (4.21, 2.68, -0.00); F (3.51, 3.72, -0.06); F (2.74, 4.49, -0.01)

Relaxed: 13 F2 (fluorine) and 2 F
Energy released: 133.2 eV, ±2%

---

## Table of single atoms of H and O, H10O11

Start (Å):
O -2.04 -1.34 -0.05
O -0.10 -1.36 0.07
H 0.80 -1.45 -0.08
O 1.79 -1.36 0.15
H 2.08 -0.59 -0.01
O 2.02 0.42 -0.11
H 2.02 1.35 0.05
O 1.10 1.50 -0.06
H 0.08 1.26 0.02
O -0.92 1.29 0.03
H -1.86 1.35 -0.07
O -2.02 0.56 -0.01
H -1.98 -0.37 0.06
O -2.16 -1.34 -0.97
H -2.08 -1.37 -2.13
O -2.03 1.41 -0.99
H -2.17 1.48 -1.98
O 2.11 -1.31 -1.04
H 2.04 -1.34 -1.94
O 2.11 1.38 -0.96
H 2.03 1.38 -2.10

Relaxed: H2O3, 3 H2O2 and 2 HO
Energy released: 73.7 eV, ±2%